# Computed geometry and vibrations (isolated molecules, Å, at the energy minimum)

## COC(=O)CC(=O)/C=C/CBr, C7H9BrO3

20
C7H9BrO3
H -0.27 3.32 -1.60
O -0.42 -1.63 1.00
H 0.34 1.56 0.10
C -0.57 2.29 -1.75
C 0.32 -0.62 1.45
H -0.58 2.05 -2.81
O -0.04 0.17 2.28
H 0.69 0.01 -2.54
H -2.23 -2.53 1.06
H -1.71 -1.82 2.62
C 1.68 -0.61 0.78
O 2.18 -1.64 -1.31
H 2.26 -1.46 1.14
C 0.79 0.24 -1.49
C 0.24 1.34 -0.96
Br -2.43 2.20 -1.16
C 1.59 -0.74 -0.73
C -1.75 -1.68 1.54
H 2.18 0.31 1.06
H -2.28 -0.76 1.31

Harmonic vibrations (cm^-1): 24, 36, 50, 74, 102, 152, 159, 178, 212, 279, 298, 352, 406, 499, 512, 579, 636, 647, 764, 817, 873, 896, 914, 972, 1012, 1061, 1090, 1150, 1182, 1187, 1220, 1234, 1262, 1307, 1308, 1338, 1348, 1461, 1480, 1488, 1498, 1506, 1689, 1741, 1796, 3067, 3082, 3106, 3144, 3151, 3168, 3175, 3184, 3186
Zero-point energy: 401.1 kJ/mol
Entropy at 298.15 K (vibrations below 60 cm^-1 counted as 60): 475.6 J/(mol K)
Rotational constants (GHz): 1.064, 0.436, 0.353

## COC(=O)CC(=O)/C=C\CBr, C7H9BrO3

20
C7H9BrO3
H 1.25 -2.30 -0.80
H 1.95 0.22 -0.19
C 0.30 -1.85 -0.52
O 0.63 -0.47 -2.47
C 0.50 -1.09 0.78
C -0.11 -0.92 -1.64
C -1.87 0.32 -2.52
H 1.93 2.01 1.37
C 1.32 0.14 0.69
H -1.33 1.26 -2.41
O -1.41 -0.62 -1.55
Br -0.59 2.90 2.70
H -2.93 0.46 -2.32
H -0.45 -2.62 -0.35
C 1.29 1.15 1.57
H -0.26 0.43 2.89
O 0.01 -1.51 1.82
C 0.45 1.24 2.79
H 1.05 1.33 3.69
H -1.72 -0.06 -3.52

Harmonic vibrations (cm^-1): 9, 22, 37, 55, 102, 152, 174, 183, 204, 288, 320, 377, 413, 435, 575, 584, 670, 707, 769, 824, 843, 888, 908, 968, 1012, 1051, 1056, 1131, 1174, 1186, 1200, 1221, 1229, 1275, 1281, 1337, 1447, 1461, 1480, 1491, 1497, 1507, 1674, 1747, 1794, 3069, 3081, 3112, 3153, 3159, 3162, 3183, 3187, 3212
Zero-point energy: 401.2 kJ/mol
Entropy at 298.15 K (vibrations below 60 cm^-1 counted as 60): 476.3 J/(mol K)
Rotational constants (GHz): 1.208, 0.350, 0.305